Computed bonds broken and formed (gas phase, 298.15 K, bond dissociation enthalpies in kJ/mol, from a machine-learned potential, ±2 kJ/mol):

CC(=O)C(C)(C)CN + BrBr (bromine) -> CC(C)(Br)CN + CC(=O)Br: ΔH -59.9 kJ/mol
  broken: C-C in CC(=O)C(C)(C)CN 340.5, Br-Br in BrBr (bromine) 192.5
  formed: C-Br in CC(C)(Br)CN 302.9, C-Br in CC(=O)Br 290.0